Conformers (computed, gas phase, atoms numbered as in the SMILES, hydrogens last, machine-learned potential, ±0.1 kcal/mol)

O=C(OCC(F)(F)F)[C@@H](O)CO

conformer: shape | ΔE (kcal/mol)
1: O1-C2-O3-C4 -2°; C2-O3-C4-C5 177°; O3-C4-C5-F6 -60°; O1-C2-C9-O10 3°; C2-C9-O10-H16 -8°; hydrogen bond O10-H···O1 2.07 Å | 0.00
2: O1-C2-O3-C4 0°; C2-O3-C4-C5 103°; O3-C4-C5-F6 62°; O1-C2-C9-O10 4°; C2-C9-O10-H16 -10°; hydrogen bond O10-H···O1 2.07 Å | 0.08
3: O1-C2-O3-C4 1°; C2-O3-C4-C5 -175°; O3-C4-C5-F6 61°; O1-C2-C9-O10 -5°; C2-C9-O10-H16 6°; hydrogen bond O10-H···O1 2.08 Å | 1.22
4: O1-C2-O3-C4 -8°; C2-O3-C4-C5 -98°; O3-C4-C5-F6 177°; O1-C2-C9-O10 -23°; C2-C9-O10-H16 64° | 2.19
5: O1-C2-O3-C4 1°; C2-O3-C4-C5 -178°; O3-C4-C5-F6 179°; O1-C2-C9-O10 -177°; C2-C9-O10-H16 -23° | 2.51

O=C(OCC(F)(F)F)[C@@H](O)F

1: O1-C2-O3-C4 -1°; C2-O3-C4-C5 177°; O3-C4-C5-F6 -179°; O1-C2-C9-O10 -22°; C2-C9-O10-H15 31°; hydrogen bond O10-H···O1 2.21 Å | 0.00
2: O1-C2-O3-C4 0°; C2-O3-C4-C5 103°; O3-C4-C5-F6 61°; O1-C2-C9-O10 -20°; C2-C9-O10-H15 30°; hydrogen bond O10-H···O1 2.20 Å | 0.01
3: O1-C2-O3-C4 0°; C2-O3-C4-C5 -177°; O3-C4-C5-F6 59°; O1-C2-C9-O10 138°; C2-C9-O10-H15 47° | 1.49

O=C(OCC(F)(F)F)C(O)O

1: O1-C2-O3-C4 2°; C2-O3-C4-C5 -178°; O3-C4-C5-F6 -180°; O1-C2-C9-O10 -98°; C2-C9-O10-H15 -179° | 0.00
2: O1-C2-O3-C4 0°; C2-O3-C4-C5 106°; O3-C4-C5-F6 62°; O1-C2-C9-O10 100°; C2-C9-O10-H15 -177° | 0.12
3: O1-C2-O3-C4 4°; C2-O3-C4-C5 102°; O3-C4-C5-F6 -179°; O1-C2-C9-O10 -99°; C2-C9-O10-H15 180° | 0.38
4: O1-C2-O3-C4 -5°; C2-O3-C4-C5 -99°; O3-C4-C5-F6 179°; O1-C2-C9-O10 -24°; C2-C9-O10-H15 22°; hydrogen bond O10-H···O1 2.12 Å | 0.84
5: O1-C2-O3-C4 -2°; C2-O3-C4-C5 178°; O3-C4-C5-F6 60°; O1-C2-C9-O10 94°; C2-C9-O10-H15 -72°; hydrogen bond O11-H···O1 2.15 Å | 0.87